Calculated geometry (gas phase, Å, at the energy minimum):

34
C13H17NO2Si
H 0.7865 -2.1054 2.7698
H 1.2552 -1.7322 -1.4130
C 1.4088 0.5107 2.4275
C 1.9538 1.4331 -1.1094
C -2.3119 0.0146 1.8540
H 1.4262 1.4809 -4.2844
H 2.1647 -0.0876 -3.9549
C 2.0379 0.4665 1.0524
C 0.0499 -0.1362 2.3444
H -3.1820 0.5999 1.5941
C -0.0836 -1.5125 2.5233
H -0.3959 -1.6898 -2.0487
C -0.9513 1.5559 -2.0122
H -1.4199 -3.1957 2.5073
C -1.3168 -2.1292 2.3712
N -4.7430 -2.5057 1.7387
H -1.7533 1.0914 -2.5878
C 1.2377 0.4827 -3.8867
H 2.0509 2.4784 -1.4006
C -1.0739 0.6191 2.0097
O 2.7999 -0.3878 0.6781
H 1.3191 1.5445 2.7536
C -2.4341 -1.3644 2.0333
H -0.8109 2.5688 -2.3916
O 1.5786 1.4690 0.2952
C -3.7115 -1.9957 1.8700
H -0.0612 -1.1066 -0.4214
Si 0.6184 0.5541 -2.1278
H -0.9731 1.6856 1.8609
H -1.2846 1.6257 -0.9756
H 2.9276 0.9540 -1.2040
H 2.0562 -0.0359 3.1076
H 0.5032 0.0023 -4.5344
C 0.3325 -1.1526 -1.4386
SMILES: C[Si](C)(C)COC(=O)Cc1ccc(C#N)cc1